# Tautomers (calculated, isolated molecules, 298.15 K, machine-learned potential, ±2 kJ/mol)

tautomer A	tautomer B	ΔH (A to B) (kJ/mol)	ΔG (A to B) (kJ/mol)	B at equilibrium (%)
CCCOC(=O)C(O)C#N	CCCOC(O)=C(O)C#N	85	83	<1
CCCOC(=O)C(O)C#N	CCCOC(O)C(=O)C#N	77	75	<1
CCCOC(=O)C(O)C(=O)OC	CCCOC(=O)C(O)=C(O)OC	59	60	<1
CCCOC(=O)C(O)C(=O)OC	CCCOC(O)C(=O)C(=O)OC	76	76	<1
CCCOC(=O)C(O)C(=O)OC	CCCOC(O)=C(O)C(=O)OC	57	59	<1
CCCOC(=O)C(O)C(=O)OC	CCCOC(=O)C(=O)C(O)OC	78	77	<1
CCCOC(=O)C(O)C(C)=O	C=C(O)C(O)=C(O)OCCC	136	139	<1
CCCOC(=O)C(O)C(C)=O	C=C(O)C(O)C(=O)OCCC	42	45	<1
CCCOC(=O)C(O)C(C)=O	CCCOC(=O)C(O)=C(C)O	2	4	15
CCCOC(=O)C(O)C(C)=O	CCCOC(O)C(=O)C(C)=O	73	71	<1
CCCOC(=O)C(O)C(N)=O	CCCOC(=O)C(O)C(=N)O	61	60	<1
CCCOC(=O)C(O)C(N)=O	CCCOC(=O)C(=O)C(N)O	91	87	<1
CCCOC(=O)C(O)C(N)=O	CCCOC(O)=C(O)C(=N)O	111	112	<1
CCCOC(=O)C(O)C(N)=O	CCCOC(O)C(=O)C(=N)O	118	117	<1